Geometry, computed (isolated molecules, Å, at the energy minimum)

CS(=O)(=O)CC(=O)/C=C(/O)c1ccc(N)cc1, C11H13NO4S:

Rotational constants (GHz): 0.568, 0.354, 0.240

30
C11H13NO4S
C 3.6826 -0.1016 1.8986
H -3.5408 1.0228 2.5445
C 2.1527 -0.4101 -1.0905
C 1.5665 -0.8923 0.2287
H -0.0033 1.7494 -0.3794
C -0.0117 -0.0679 -2.3873
O -0.5079 -0.0797 -3.6527
C -1.0115 0.1040 -1.3241
H 1.9946 -1.8692 0.4537
H -1.6619 2.0118 1.4038
C -2.1391 -0.7231 -1.2752
H 3.8328 -1.1354 2.1965
H -3.9348 -1.2382 -0.2284
O 1.7821 1.5313 1.2218
H 4.2226 0.1328 0.9867
C -0.8670 1.1011 -0.3573
O 3.3686 -0.3128 -1.1695
C -2.9142 0.4017 0.7182
C -1.8014 1.2458 0.6529
H -4.4361 -0.2340 1.9033
C 1.3295 -0.1915 -2.2721
H 3.9481 0.5732 2.7092
H 0.4831 -0.9676 0.2492
C -3.0768 -0.5800 -0.2665
H -1.4225 0.2155 -3.6218
H -2.2637 -1.5069 -2.0116
O 1.2322 -0.3528 2.7367
S 1.9648 0.1630 1.6155
N -3.8689 0.5726 1.7074
H 1.9013 -0.1617 -3.1903

N[C@H](OC(F)(F)F)[C@H]1CS1, C4H6F3NOS:

Rotational constants (GHz): 2.525, 0.593, 0.573

16
C4H6F3NOS
O -0.4793 0.2084 -1.2763
C -0.1842 0.0797 0.1626
S 2.1738 -1.4968 -0.0702
H -0.5588 0.9828 0.6452
C 1.3207 0.0692 0.2272
H 2.9095 0.0114 1.7477
H -0.4265 -1.9073 0.3420
H -1.7731 -1.0237 0.7412
C 2.0024 -0.4750 1.4208
H 1.3771 -0.9042 2.1893
F -1.7725 0.8751 -2.8727
H 1.7757 0.9168 -0.2663
F -2.6592 0.5358 -0.9345
C -1.5472 0.9448 -1.5738
F -1.3921 2.2370 -1.2470
N -0.7662 -1.0538 0.7647

Cc1ccccc1[C@H](C)[C@H]1CNCC[C@H]1/C=N/O, C15H22N2O:

Rotational constants (GHz): 0.602, 0.299, 0.262

40
C15H22N2O
H -1.1654 1.4502 -2.9028
H 0.5513 1.6996 -3.2105
H -1.7118 2.4798 1.0576
H 0.3535 -5.1780 -0.3018
H 2.2575 -2.2965 2.7594
H 1.8529 -0.0011 -0.1678
C 1.5119 0.7740 -0.8516
H -1.5166 -3.9390 -1.3688
C -0.6236 -0.0380 1.0318
H -0.0315 -0.2746 -1.7469
H -1.8994 0.6215 -0.5757
C 0.1568 -4.1489 -0.0368
C -1.1163 -2.1302 -0.2871
C 1.5853 -1.5538 2.3351
C 0.0939 0.7309 -1.3353
C -0.8868 -3.4549 -0.6356
H 2.1979 -0.7426 1.9374
H 4.1211 2.1579 -1.0480
O 3.6013 1.4419 -0.6771
H -0.0033 2.6375 0.6799
C -0.3188 -1.4724 0.6512
H 1.7502 -4.0536 1.3902
C -0.3545 3.1683 -1.9114
C -0.2187 1.7435 -2.4394
H -1.9761 0.9509 2.4449
C 0.9441 -3.5113 0.9130
C -1.7825 -0.0388 2.0360
H -1.9317 -1.5951 -0.7576
N -1.2949 3.2861 -0.8021
H 0.2535 0.3712 1.5387
H 0.9876 -1.1396 3.1474
N 2.3345 1.6584 -1.2526
C -0.9132 0.8801 -0.1704
H 0.6150 3.5230 -1.5633
H -2.2334 3.0980 -1.1357
H -0.6790 3.8352 -2.7102
H -2.6937 -0.3995 1.5563
C -0.9757 2.3497 0.2666
C 0.7195 -2.1822 1.2756
H -1.5608 -0.7079 2.8672

Cc1ccccc1[C@H](C)[C@H]1CNCC[C@@H]1/C=N/O, C15H22N2O:

Rotational constants (GHz): 0.569, 0.291, 0.231

40
C15H22N2O
C 0.8033 0.0011 2.6209
H 2.1662 2.4006 -3.3546
C -1.9378 -0.2056 -0.0433
H -1.9659 0.0497 -1.1020
H -0.5399 -2.5712 -0.6395
H 0.4915 -2.6056 0.7870
C 0.0432 -0.7385 -2.7463
C 0.5714 -0.7174 -0.2664
H 2.9883 0.9831 -0.3440
H -0.3470 1.1048 0.4066
H 2.7956 2.5262 -1.1706
H -1.3878 1.5695 2.6798
H 0.9635 1.3595 -5.2393
O 2.6966 -0.4298 3.6634
C -2.9739 0.2709 2.0723
C 1.4852 0.9950 -1.8943
C 0.1254 -0.2049 -4.0280
N -2.8903 0.6405 0.6666
H -0.4011 -0.6787 -4.8445
H 1.6071 2.0038 0.0172
H -0.5484 -1.6298 -2.5882
H -3.2563 -0.7857 2.2065
C -1.6242 0.5036 2.7287
C 0.8876 0.9330 -4.2490
H -1.6618 0.2157 3.7805
H 1.2051 -2.7059 -0.8196
C -0.5364 0.0308 0.5102
C 1.5620 1.5187 -3.1842
H -0.7264 -1.3597 2.1530
H 1.1929 1.0192 2.5970
C -0.5270 -0.2940 2.0147
C 0.4142 -2.2373 -0.2350
C 2.2581 1.6614 -0.7872
H 1.5062 -0.4985 0.2542
H -3.7373 0.8825 2.5522
C 0.7055 -0.1538 -1.6664
H 3.1034 -1.2133 4.0385
N 1.4814 -0.9305 3.1618
H -3.8005 0.5628 0.2347
H -2.1918 -1.2723 0.0564

Cc1ccccc1[C@H](C)[C@@H]1CNCC[C@H]1/C=N/O, C15H22N2O:

Rotational constants (GHz): 0.564, 0.343, 0.256

40
C15H22N2O
C 1.2553 3.2689 1.0346
C 1.1659 -0.4549 0.1468
H 0.4726 1.9886 4.0602
C 0.9297 3.2408 2.3821
H -2.9431 -0.7832 -0.8544
H 2.1372 -1.3652 -1.5602
C 2.0640 -0.3862 -1.0865
C -0.2550 -0.9958 -0.1632
H -0.9157 -0.7144 0.6622
C -0.2432 -2.5215 -0.2123
H -2.6926 -0.7521 -2.6023
C -1.0378 1.0331 -1.4402
H 1.5941 2.1185 -0.7281
H 1.6169 -1.1926 0.8177
C -0.8929 -0.4527 -1.4522
H -1.5836 -4.0467 -0.3252
H 0.3525 -0.2820 4.0853
C -2.2712 -1.0968 -1.6571
H 0.8526 4.1583 2.9483
C 1.3474 2.0776 0.3223
H -1.5442 1.5239 -0.6103
O -0.8545 3.0832 -2.2332
H 0.4284 -2.8479 -1.0231
H 1.6924 0.3140 -1.8324
C 0.7105 2.0169 3.0044
H 1.4325 4.2091 0.5318
H -0.2652 -0.7170 -2.3071
N -1.5946 -3.0375 -0.3788
C 0.7977 0.8163 2.3021
H -0.4960 3.4713 -3.0340
C 1.1087 0.8448 0.9286
C -2.1674 -2.6109 -1.6477
H -0.2139 -1.0772 2.6206
H -1.5562 -2.9311 -2.5065
H 1.4952 -1.0934 3.0195
H 3.0687 -0.0750 -0.8024
H -3.1546 -3.0587 -1.7562
C 0.5936 -0.4788 3.0427
N -0.5948 1.7130 -2.4213
H 0.1605 -2.9068 0.7256

CN(c1csc(CCCc2cnccn2)c1)[C@H]1CCCCCS1, C18H25N3S2:

Rotational constants (GHz): 0.313, 0.133, 0.108

48
C18H25N3S2
H 5.4103 0.3392 0.1798
C 1.4144 -0.4947 1.4276
H -0.3512 0.0135 -0.7749
C -1.4189 -2.6857 0.8836
H 5.6695 -1.0555 1.2082
C 1.9076 0.5961 2.3668
C 4.4720 0.4682 2.1179
H -2.5366 1.4930 0.1186
H -0.9443 -1.8371 3.3995
C 0.0852 -1.7588 3.0551
H 3.1079 1.6457 0.9019
H 0.6627 -1.2439 3.8161
H 4.3215 -0.2178 2.9531
N -3.4057 2.1258 -3.0553
C 4.9190 -0.3286 0.8934
H -4.1828 -1.7616 -2.6391
C 3.8027 -1.0538 0.1486
H -2.7862 3.7948 -4.0978
H 1.3122 -0.0612 0.4336
C -2.1117 -1.1587 -2.6903
C -2.5903 2.0193 -0.8260
C -4.0712 0.1868 -1.7531
C 3.1964 1.2995 1.9365
C -3.6080 -0.8448 -2.7821
C -0.6637 -1.5458 0.7884
H 2.0590 0.1908 3.3686
C -1.6747 -1.5779 -1.3216
H 5.2946 1.1255 2.4036
H -1.4431 4.7142 -2.2017
C -1.9878 3.7856 -2.0980
N -1.9104 3.1607 -0.9219
S 2.5976 -1.8964 1.2017
H -5.1373 0.3725 -1.8930
H 3.2797 2.2010 2.5447
H -3.9339 -0.2049 -0.7442
H -1.4903 -3.3733 1.7074
H -1.5339 -0.2733 -2.9636
H 0.4920 -2.7697 2.9322
H -1.8649 -1.9323 -3.4196
C -3.3376 1.4897 -1.8814
H 1.0999 1.3297 2.4309
H -3.8280 -0.4731 -3.7831
N 0.1129 -0.9964 1.8198
H 3.2422 -0.3655 -0.4862
C -0.8233 -0.9153 -0.4890
C -2.7320 3.2721 -3.1520
H 4.2203 -1.8161 -0.5078
S -2.3120 -2.9812 -0.5560